Electron affinities of radicals (computed, isolated molecules, 298.15 K, from a machine-learned potential, ±0.02 eV)

radical: anion | electron affinity (eV)
COCOC(=O)[C](N)OC: COCOC(=O)[C-](N)OC | 1.209
COCOC(=O)C([NH])OC: COCOC(=O)C([NH-])OC | 1.862
CC(C)N1CCC([O])C1: CC(C)N1CCC([O-])C1 | 2.019
[CH2]C(=O)NCN=CCC(=O)O: [CH2-]C(=O)NCN=CCC(=O)O | 2.237
CC(=O)NCN=C[CH]C(=O)O: CC(=O)NCN=C[CH-]C(=O)O | 2.872
CC(=O)[N]CN=CCC(=O)O: CC(=O)[N-]CN=CCC(=O)O | 3.606
CC(=O)NCN=CCC([O])=O: CC(=O)NCN=CCC(=O)[O-] | 4.038